Bond lengths and angles of CC#Cc1cccc(-c2ccc(OC)cc2)c1, computed (gas phase, atoms numbered as in the SMILES, hydrogens last):

bond     length (Å)
C1-C2    1.459
C2#C3    1.208
C3-C4    1.431
C4:C5    1.399
C5:C6    1.388
C6:C7    1.390
C7:C8    1.398
C8-C9    1.478
C9:C10   1.392
C10:C11  1.394
C11:C12  1.391
C12-O13  1.359
O13-C14  1.414
C12:C15  1.396
C15:C16  1.382
C8:C17   1.395
C17:C4   1.398
C16:C9   1.401

angle       value (degrees)
C1-C2-C3    179.9
C2-C3-C4    179.9
C3-C4-C5    120.5
C3-C4-C17   120.1
C5-C4-C17   119.4
C4-C5-C6    119.8
C5-C6-C7    120.5
C6-C7-C8    120.6
C7-C8-C9    120.8
C7-C8-C17   118.6
C9-C8-C17   120.6
C8-C9-C10   121.3
C8-C9-C16   120.9
C10-C9-C16  117.8